Bond dissociation enthalpies, computed (isolated molecules, 298.15 K, ±2 kJ/mol)

C=CCNc1cccc(CC)c1:

bond,radicals formed,bond dissociation enthalpy (kJ/mol)
C-N,allyl radical ([CH2]C=C) + CCc1cccc([NH])c1,243.7
C-H,C=C[CH]Nc1cccc(CC)c1 + hydrogen atom ([H]),322.2
C-C,[CH2]c1cccc(NCC=C)c1 + methyl radical ([CH3]),324.4
C-H,C=CCNc1cccc([CH]C)c1 + hydrogen atom ([H]),367.8
N-H,C=CC[N]c1cccc(CC)c1 + hydrogen atom ([H]),372.2
C-C,vinyl radical ([CH]=C) + [CH2]Nc1cccc(CC)c1,382.8
C-N,C=CC[NH] + CCc1c[c]ccc1,421.8
C-H,[CH2]Cc1cccc(NCC=C)c1 + hydrogen atom ([H]),425.7
C-C,C=CCNc1c[c]ccc1 + ethyl radical ([CH2]C),426.5
C-H,C=[C]CNc1cccc(CC)c1 + hydrogen atom ([H]),451.7
C-H,[CH]=CCNc1cccc(CC)c1 + hydrogen atom ([H]),466.8
C-H,C=CCNc1c[c]cc(CC)c1 + hydrogen atom ([H]),469.6
C-H,C=CCNc1[c]c(CC)ccc1 + hydrogen atom ([H]),470.6
C-H,C=CCNc1[c]ccc(CC)c1 + hydrogen atom ([H]),472.4
C-H,C=CCNc1cc[c]c(CC)c1 + hydrogen atom ([H]),475.2

C=CCNc1cccc(CN)c1:

bond,radicals formed,bond dissociation enthalpy (kJ/mol)
C-N,allyl radical ([CH2]C=C) + [NH]c1cccc(CN)c1,242.1
C-N,[CH2]c1cccc(NCC=C)c1 + amino radical ([NH2]),305.4
C-H,C=C[CH]Nc1cccc(CN)c1 + hydrogen atom ([H]),322.4
C-H,C=CCNc1cccc([CH]N)c1 + hydrogen atom ([H]),335.8
N-H,C=CC[N]c1cccc(CN)c1 + hydrogen atom ([H]),373.2
C-C,vinyl radical ([CH]=C) + [CH2]Nc1cccc(CN)c1,381.1
C-C,C=CCNc1c[c]ccc1 + [CH2]N,396.6
N-H,C=CCNc1cccc(C[NH])c1 + hydrogen atom ([H]),418.6
C-N,C=CC[NH] + NCc1c[c]ccc1,421.5
C-H,C=[C]CNc1cccc(CN)c1 + hydrogen atom ([H]),450.7
C-H,[CH]=CCNc1cccc(CN)c1 + hydrogen atom ([H]),465.9
C-H,C=CCNc1[c]c(CN)ccc1 + hydrogen atom ([H]),468.9
C-H,C=CCNc1c[c]cc(CN)c1 + hydrogen atom ([H]),469.4
C-H,C=CCNc1[c]ccc(CN)c1 + hydrogen atom ([H]),471.2
C-H,C=CCNc1cc[c]c(CN)c1 + hydrogen atom ([H]),474.7